## Bond lengths and angles (computed, isolated molecules, atoms numbered as in the SMILES, hydrogens last)

### C[Si](C)(C)/C=C/C=C/C=C\OC(F)(F)F

bond: length (Å)
C1-Si2: 1.869
Si2-C3: 1.867
Si2-C4: 1.869
Si2-C5: 1.862
C5=C6: 1.348
C6-C7: 1.448
C7=C8: 1.348
C8-C9: 1.445
C9=C10: 1.335
C10-O11: 1.387
O11-C12: 1.346
C12-F13: 1.317
C12-F14: 1.334
C12-F15: 1.334

angle: value (degrees)
C1-Si2-C3: 110.1
C1-Si2-C4: 109.2
C1-Si2-C5: 109.2
C3-Si2-C4: 110.1
C3-Si2-C5: 109.3
C4-Si2-C5: 109.0
Si2-C5-C6: 124.5
C5-C6-C7: 124.4
C6-C7-C8: 123.4
C7-C8-C9: 123.0
C8-C9-C10: 124.9
C9-C10-O11: 119.7
C10-O11-C12: 115.7
O11-C12-F13: 108.0

### C[Si](C)(C)/C=C/C=C\C=C\OC(F)(F)F

bond: length (Å)
C1-Si2: 1.868
Si2-C3: 1.868
Si2-C4: 1.867
Si2-C5: 1.862
C5=C6: 1.348
C6-C7: 1.451
C7=C8: 1.350
C8-C9: 1.447
C9=C10: 1.333
C10-O11: 1.385
O11-C12: 1.346
C12-F13: 1.334
C12-F14: 1.334
C12-F15: 1.316

angle: value (degrees)
C1-Si2-C3: 109.2
C1-Si2-C4: 110.1
C1-Si2-C5: 109.2
C3-Si2-C4: 110.0
C3-Si2-C5: 109.2
C4-Si2-C5: 109.1
Si2-C5-C6: 124.3
C5-C6-C7: 123.8
C6-C7-C8: 126.0
C7-C8-C9: 125.8
C8-C9-C10: 121.3
C9-C10-O11: 119.4
C10-O11-C12: 115.7
O11-C12-F13: 112.2

### C[Si](C)(C)/C=C/C=C/C=C\[N+](=O)[O-]

bond: length (Å)
C1-Si2: 1.866
Si2-C3: 1.868
Si2-C4: 1.868
Si2-C5: 1.866
C5=C6: 1.348
C6-C7: 1.447
C7=C8: 1.351
C8-C9: 1.442
C9=C10: 1.343
C10-N11: 1.446
N11=O12: 1.227
N11-O13: 1.225

angle: value (degrees)
C1-Si2-C3: 110.4
C1-Si2-C4: 110.3
C1-Si2-C5: 109.1
C3-Si2-C4: 109.5
C3-Si2-C5: 108.8
C4-Si2-C5: 108.8
Si2-C5-C6: 124.5
C5-C6-C7: 124.0
C6-C7-C8: 123.3
C7-C8-C9: 120.4
C8-C9-C10: 130.7
C9-C10-N11: 125.4
C10-N11-O12: 115.5
C10-N11-O13: 119.9